Heats of reaction (calculated, isolated molecules, 298.15 K, machine-learned potential, ±1 kcal/mol)

reaction	type	heat of reaction (kcal/mol)	ΔG (kcal/mol)
CN(C)C1CC(Cc2ccccc2)CCC1=O + ClCl (chlorine) ⇌ CN(C)C1(Cl)CC(Cc2ccccc2)CCC1=O + Cl (hydrogen chloride)	chlorination of a saturated carbon	-35.6	-34.2